Conformers (computed, gas phase, atoms numbered as in the SMILES, hydrogens last, ±0.1 kcal/mol)

CC(=O)[C@@H]1CC[C@H]2NCC[C@@]2(F)N1:

conformer: shape | ΔE (kcal/mol)
1: C1-C2-C4-C5 -43° | 0.00
2: C1-C2-C4-C5 156° | 0.70
3: C1-C2-C4-C5 157° | 2.35
4: C1-C2-C4-C5 -81°; hydrogen bond N13-H···O3 2.14 Å | 2.91
5: C1-C2-C4-C5 -44° | 2.92

CN(/C=C\[SiH3])COc1ccccc1:

1: C1-N2-C3-C4 -12°; C1-N2-C6-O7 -69°; N2-C6-O7-C8 178°; C6-O7-C8-C9 2° | 0.00
2: C1-N2-C3-C4 -145°; C1-N2-C6-O7 77°; N2-C6-O7-C8 -173°; C6-O7-C8-C9 175° | 0.06
3: C1-N2-C3-C4 8°; C1-N2-C6-O7 -63°; N2-C6-O7-C8 -72°; C6-O7-C8-C9 1° | 0.58
4: C1-N2-C3-C4 -7°; C1-N2-C6-O7 63°; N2-C6-O7-C8 70°; C6-O7-C8-C9 3° | 0.58

O=C(/C=C(\O)C(F)(F)F)CCCl:

1: O1-C2-C3-C4 0°; C3-C4-O5-H14 0°; C3-C4-C6-F7 -1°; O1-C2-C10-C11 0°; C2-C10-C11-Cl12 -180°; hydrogen bond O5-H···O1 1.69 Å | 0.00
2: O1-C2-C3-C4 0°; C3-C4-O5-H14 0°; C3-C4-C6-F7 118°; O1-C2-C10-C11 27°; C2-C10-C11-Cl12 70°; hydrogen bond O5-H···O1 1.67 Å | 0.21
3: O1-C2-C3-C4 -2°; C3-C4-O5-H14 1°; C3-C4-C6-F7 -1°; O1-C2-C10-C11 125°; C2-C10-C11-Cl12 -59°; hydrogen bond O5-H···O1 1.67 Å | 1.34

18
O=C(/C=C(\O)C(F)(F)F)CCCl conformer 1, 0.00 kcal/mol
O 0.8880 0.1105 1.3615
C 0.2445 0.4480 0.3643
C -0.3519 -0.5369 -0.5246
C -0.1971 -1.8514 -0.2554
O 0.4659 -2.3518 0.7700
C -0.7855 -2.9362 -1.1305
F -1.4634 -2.4201 -2.1538
F -1.6167 -3.7045 -0.4310
F 0.1755 -3.7138 -1.6235
C 0.0517 1.9031 0.0283
C 0.7182 2.8138 1.0340
Cl 0.4511 4.5173 0.5777
H -0.9133 -0.2261 -1.3893
H 0.8062 -1.5713 1.2737
H 0.4464 2.0820 -0.9742
H -1.0196 2.1079 -0.0270
H 1.7900 2.6525 1.0703
H 0.3100 2.6772 2.0294

18
O=C(/C=C(\O)C(F)(F)F)CCCl conformer 2, 0.21 kcal/mol
O 0.7873 1.2993 -0.6348
C -0.1024 0.4575 -0.4956
C -0.1788 -0.3762 0.6914
C 0.7485 -0.2269 1.6636
O 1.7507 0.6293 1.6394
C 0.7446 -1.0584 2.9274
F 1.8578 -1.7818 3.0172
F -0.2927 -1.8932 2.9561
F 0.6747 -0.2780 4.0029
C -1.1748 0.3019 -1.5483
C -0.7079 0.7213 -2.9222
Cl 0.4839 -0.4465 -3.5577
H -0.9583 -1.1108 0.7996
H 1.6672 1.1102 0.7771
H -2.0084 0.9428 -1.2422
H -1.5441 -0.7228 -1.5573
H -1.5317 0.7451 -3.6273
H -0.2156 1.6872 -2.8893

18
O=C(/C=C(\O)C(F)(F)F)CCCl conformer 3, 1.34 kcal/mol
O -0.6185 0.4701 -1.9413
C -0.4970 -0.2530 -0.9512
C -0.2319 0.3071 0.3650
C -0.0711 1.6426 0.4932
O -0.1385 2.5195 -0.4888
C 0.2174 2.3035 1.8231
F 0.2710 1.4088 2.8090
F -0.7299 3.1889 2.1233
F 1.3820 2.9457 1.7866
C -0.6312 -1.7498 -1.0862
C 0.5767 -2.5045 -0.5627
Cl 2.0567 -2.0116 -1.4275
H -0.1570 -0.3225 1.2351
H -0.3375 1.9887 -1.3025
H -1.5063 -2.0709 -0.5140
H -0.7985 -1.9748 -2.1369
H 0.4590 -3.5722 -0.7160
H 0.7545 -2.3155 0.4917